Reaction enthalpies from bond strengths (calculated, isolated molecules, 298.15 K, bond dissociation enthalpies in kJ/mol, machine-learned potential, ±2 kJ/mol):

C#CN1CCC(C#N)C1 + water (O) → N#CC1CCN(O)C1 + acetylene (C#C)
Broken: N-C in C#CN1CCC(C#N)C1 464.6, O-H in water (O) 496.4
Formed: N-O in N#CC1CCN(O)C1 253.3, C-H in acetylene (C#C) 557.2
ΔH = 961.0 - 810.5 = 150.5 kJ/mol